Calculated positions (Å) and forces (eV/Å, ±0.009), a distorted molecule. Atoms in the order of the SMILES, hydrogens last

C=C[C@@H](OC/C=C/C(=C)C)[C@@H]1CO1:

Energy above the relaxed shape: 8.145 eV

atom x y z Fx Fy Fz
C1 -2.862 0.053 -0.943 1.274 1.255 0.107
C2 -2.137 1.285 -0.905 -5.968 -8.864 -3.267
C3 -1.090 1.523 -0.155 8.165 -5.091 5.959
O4 0.198 1.994 -0.603 -3.424 1.720 0.863
C5 0.682 1.005 -1.366 -0.144 11.058 -11.129
C6 1.302 0.090 -0.759 5.095 -8.758 5.232
C7 0.905 -1.158 -0.954 0.232 -1.821 0.610
C8 1.540 -2.236 -0.259 -0.757 -5.894 -0.880
C9 1.020 -3.504 -0.611 1.937 -1.229 2.342
C10 2.689 -2.300 0.760 -2.176 2.290 -1.140
C11 -1.444 2.324 0.844 -0.929 11.360 9.695
C12 -0.850 2.418 2.373 -0.297 1.831 0.878
O13 -2.184 2.193 2.161 -1.286 -2.579 -2.649
H14 -3.685 -0.053 -1.733 1.083 0.121 1.660
H15 -2.610 -0.864 -0.215 -0.459 2.312 -1.912
H16 -2.426 2.037 -1.460 -1.822 3.575 -3.220
H17 -0.803 0.659 0.632 -0.593 0.056 -2.332
H18 0.080 0.855 -2.380 0.770 -0.537 2.462
H19 1.637 1.759 -1.934 -1.925 -1.958 0.870
H20 2.175 0.213 -0.052 -1.251 0.393 -0.864
H21 0.068 -1.553 -1.587 0.752 1.188 0.414
H22 1.416 -4.512 -0.103 -0.495 2.535 -0.905
H23 0.212 -3.821 -1.257 -0.185 1.018 -0.352
H24 2.971 -3.265 1.078 -0.217 -0.953 0.382
H25 2.369 -1.611 1.521 0.023 -0.191 1.132
H26 3.523 -1.807 0.369 1.577 0.601 -0.859
H27 -1.611 3.459 0.596 0.096 -2.127 -0.059
H28 -0.841 3.307 3.129 0.891 -0.508 -2.205
H29 -0.275 1.659 2.896 0.036 -0.805 -0.833